## Vibrations of C=C[C@@H](C[C@H](C=C)C(C)C)C(C)C, C13H24 (calculated, gas phase, harmonic)

Harmonic vibrations (cm^-1): 20, 42, 52, 69, 85, 98, 114, 184, 193, 222, 229, 234, 259, 271, 290, 306, 313, 386, 395, 417, 432, 444, 460, 493, 551, 681, 694, 811, 865, 870, 891, 929, 930, 930, 936, 939, 973, 974, 989, 991, 1023, 1027, 1035, 1086, 1089, 1106, 1151, 1160, 1189, 1196, 1198, 1214, 1255, 1273, 1289, 1304, 1321, 1326, 1351, 1354, 1357, 1367, 1380, 1380, 1405, 1406, 1421, 1422, 1461, 1462, 1487, 1493, 1496, 1499, 1499, 1510, 1511, 1521, 1522, 1690, 1692, 2998, 2999, 3024, 3024, 3027, 3027, 3030, 3031, 3036, 3082, 3096, 3096, 3102, 3102, 3113, 3114, 3124, 3124, 3126, 3127, 3140, 3140, 3229, 3230
Zero-point energy: 891 kJ/mol
Entropy at 298.15 K (vibrations below 60 cm^-1 counted as 60): 534.0 J/(mol K)
Rotational constants (GHz): 1.087, 0.446, 0.401